Computed reaction enthalpies from bond strengths (gas phase, 298.15 K, bond dissociation enthalpies in kJ/mol, ±2 kJ/mol):

N#Cc1cnc(F)nc1 + C -> Cc1ncc(C#N)cn1 + F: ΔH -26.8 kJ/mol
  broken: C-F in N#Cc1cnc(F)nc1 542.4, C-H in C 438.0
  formed: C-C in Cc1ncc(C#N)cn1 436.9, F-H in F 570.3

CCC(=O)COC(C)=O + Br -> CCBr + CC(=O)OCC=O: ΔH 48.3 kJ/mol
  broken: C-C in CCC(=O)COC(C)=O 354.8, Br-H in Br 364.7
  formed: C-Br in CCBr 296.5, C-H in CC(=O)OCC=O 374.7